Enthalpies of isomers (computed, gas phase, 298.15 K)

**C6H8F2O3 (±0.9 kJ/mol)**

isomer,relative enthalpy (kJ/mol)
CO[C@@H](O)/C=C/C(=O)C(F)F,0.0
CO[C@@H](O)/C=C\C(=O)C(F)F,5.6

**C8H13Br (±0.8 kJ/mol)**

isomer,relative enthalpy (kJ/mol)
C=C[C@@H]1CCC[C@H](Br)C1,0.0
C=C[C@@H]1CCC[C@@H](Br)C1,6.3

**C7H7NO3 (±0.9 kJ/mol)**

isomer,relative enthalpy (kJ/mol)
C=C[C@@H]1C(=O)NC(=O)[C@H]1C=O,0.0
C=C[C@@H]1C(=O)NC(=O)[C@@H]1C=O,16.5

**C8H8N4 (±2 kJ/mol)**

isomer,relative enthalpy (kJ/mol)
Nc1ccc(-c2cnn[nH]2)cc1,0.0
c1cnc(Cc2ccn[nH]2)cn1,5.9
CNc1ccc2nncnc2c1,31.5
C(=N\c1cn[nH]c1)/c1cc[nH]c1,50.9
c1n[nH]c2nnc3c(c12)CCC3,52.5
C(=C\n1cccn1)/c1cc[nH]n1,82.8
[N-]=[N+]=N/C=C\c1ccc(N)cc1,125.4
[N-]=[N+]=Nc1ncccc1C1CC1,165.8

**C7H12O2 (±0.8 kJ/mol)**

isomer,relative enthalpy (kJ/mol)
CCCO/C=C/C(C)=O,0.0
CCCO/C=C\C(C)=O,11.4

**C13H12N2O2 (±1.1 kJ/mol)**

isomer,relative enthalpy (kJ/mol)
O/N=C(/Cc1ccncc1)Oc1ccccc1,0.0
O/N=C(\Cc1ccncc1)Oc1ccccc1,0.2

**C20H22O3S (±1.4 kJ/mol)**

isomer,relative enthalpy (kJ/mol)
C[C@@H](C[C@H](O)c1c(C(=O)O)ccc2c1CCSC2)c1ccccc1,0.0
C[C@@H](C[C@@H](O)c1c(C(=O)O)ccc2c1CCSC2)c1ccccc1,7.3

**C8H12O4S (±1 kJ/mol)**

isomer,relative enthalpy (kJ/mol)
C=C(CO/C=C/[S@@](C)=O)CC(=O)O,0.0
C=C(CO/C=C\[S@@](C)=O)CC(=O)O,11.9